# Effects of one substituent, calculated (gas phase, 298.15 K, ±2 kJ/mol)

## Bond dissociation enthalpy

substituent	molecule	product	bond dissociation enthalpy (kJ/mol)
cyclopropyl	O=C(OCO)c1cccc(C2CC2)c1	O=C(OCO)c1c[c]cc(C2CC2)c1 + [H]	471.4
acetamido	CC(=O)Nc1cccc(C(=O)OCO)c1	CC(=O)Nc1c[c]cc(C(=O)OCO)c1 + [H]	472.7
H	O=C(OCO)c1ccccc1	O=C(OCO)c1c[c]ccc1 + [H]	473.0
amino	Nc1cccc(C(=O)OCO)c1	Nc1c[c]cc(C(=O)OCO)c1 + [H]	472.2
phenyl	O=C(OCO)c1cccc(-c2ccccc2)c1	O=C(OCO)c1c[c]cc(-c2ccccc2)c1 + [H]	472.8
methylthio	CSc1cccc(C(=O)OCO)c1	CSc1c[c]cc(C(=O)OCO)c1 + [H]	472.7
methoxycarbonyl	COC(=O)c1cccc(C(=O)OCO)c1	COC(=O)c1c[c]cc(C(=O)OCO)c1 + [H]	474.6
methylsulfonyl	CS(=O)(=O)c1cccc(C(=O)OCO)c1	CS(=O)(=O)c1c[c]cc(C(=O)OCO)c1 + [H]	475.3

substituent	molecule	product	bond dissociation enthalpy (kJ/mol)
propynyl	CC#CCC(O)(C#N)SC	[CH2]C#CC + CS[C](O)C#N	275.2
H	CSC(C)(O)C#N	CS[C](O)C#N + [CH3]	324.0
4-methoxyphenyl	COc1ccc(CC(O)(C#N)SC)cc1	[CH2]c1ccc(OC)cc1 + CS[C](O)C#N	275.4
mercapto	CSC(O)(C#N)CS	CS[C](O)C#N + [CH2]S	299.3
vinyl	C=CCC(O)(C#N)SC	[CH2]C=C + CS[C](O)C#N	259.5
isopropenyl	C=C(C)CC(O)(C#N)SC	[CH2]C(=C)C + CS[C](O)C#N	264.8
nitro	CSC(O)(C#N)C[N+](=O)[O-]	CS[C](O)C#N + [CH2][N+](=O)[O-]	307.5
dimethylamino	CSC(O)(C#N)CN(C)C	CS[C](O)C#N + [CH2]N(C)C	294.9

## Deprotonation enthalpy

substituent	molecule	product	deprotonation enthalpy (kJ/mol)
trifluoromethyl	CCCNC(=O)NCC(F)(F)F	CCCNC(=O)[N-]CC(F)(F)F	1461.3
acetamido	CCCNC(=O)NCNC(C)=O	CCCNC(=O)[N-]CNC(C)=O	1472.4
methyl	CCCNC(=O)NCC	CCCNC(=O)[N-]CC	1510.8
nitro	CCCNC(=O)NC[N+](=O)[O-]	CCCNC(=O)[N-]C[N+](=O)[O-]	1438.9
tert-butyl	CCCNC(=O)NCC(C)(C)C	CCCNC(=O)[N-]CC(C)(C)C	1498.6
methoxycarbonyl	CCCNC(=O)NCC(=O)OC	CCCNC(=O)[N-]CC(=O)OC	1492.4
hydroxymethyl	CCCNC(=O)NCCO	CCCNC(=O)[N-]CCO	1468.5
amino	CCCNC(=O)NCN	CCCNC(=O)[N-]CN	1494.5